Calculated positions (Å), displacements from the relaxed shape (Å), forces (eV/Å, ±0.009) and work on the way back, half of force times distance (eV), distorted molecules. Atoms in the order of the SMILES, hydrogens last

CC[C@@H]1C(=O)NC(=O)[C@@H]1C(F)F

{"atoms": ["C", "C", "C", "C", "O", "N", "C", "O", "C", "C", "F", "F", "H", "H", "H", "H", "H", "H", "H", "H", "H"],
 "positions": [[1.613, 0.013, 2.009], [1.374, -0.507, 0.584], [-0.146, -0.624, 0.281], [-0.486, -1.692, -0.886], [0.044, -2.626, -1.032], [-1.533, -1.175, -1.391], [-1.958, 0.167, -1.06], [-3.006, 0.672, -1.443], [-0.947, 0.639, -0.107], [-0.196, 1.707, -0.825], [0.663, 2.323, 0.016], [0.563, 1.228, -1.849], [1.237, 1.058, 2.061], [1.13, -0.601, 2.704], [2.749, 0.08, 2.158], [1.847, 0.083, -0.124], [1.726, -1.544, 0.502], [-0.646, -1.041, 1.168], [-2.009, -1.61, -2.133], [-1.436, 1.1, 0.812], [-0.865, 2.451, -1.231]],
 "displacements": [[-0.038, -0.055, 0.046], [-0.003, 0.018, -0.004], [-0.034, 0.015, -0.009], [-0.053, -0.062, -0.065], [-0.098, 0.024, 0.056], [0.049, 0.001, 0.067], [0.023, 0.084, 0.014], [-0.064, -0.009, 0.042], [-0.009, 0.034, -0.021], [0.011, -0.011, -0.013], [-0.012, -0.017, 0.01], [0.063, 0.023, 0.007], [-0.022, -0.022, 0.011], [-0.065, -0.058, -0.039], [0.028, -0.03, 0.001], [-0.026, 0.027, 0.063], [-0.057, -0.009, -0.03], [-0.054, 0.035, -0.005], [0.035, 0.085, 0.054], [0.013, 0.039, 0.052], [0.031, -0.012, -0.025]],
 "forces": [[2.184, 1.861, -1.917], [-2.051, -1.634, 1.592], [0.735, -0.139, -0.248], [-1.993, 12.438, 6.787], [6.841, -12.913, -2.737], [-5.564, 3.317, -3.249], [-1.967, -2.13, -0.505], [2.044, -0.711, 0.358], [0.35, 0.366, 1.984], [0.651, 0.777, 0.005], [0.189, 0.259, 0.24], [-0.281, -0.294, 0.017], [0.16, -0.689, 0.255], [-0.46, -0.829, 1.239], [-1.679, -0.256, 0.217], [0.958, 1.012, -1.319], [0.195, 0.299, -0.044], [0.175, -0.015, -0.148], [-0.81, -0.675, -1.015], [0.49, -0.31, -1.34], [-0.167, 0.263, -0.17]],
 "work": [[0.137], [0.015], [0.012], [0.553], [0.567], [0.244], [0.116], [0.055], [0.016], [0.001], [0.002], [0.012], [-0.007], [-0.015], [0.02], [0.04], [0.006], [0.005], [0.07], [0.038], [0.002]]}

Sum of the work: 1.888 eV. Energy above the relaxed shape: 1.800 eV

C[S@@](=O)/C=C\[C@@H](O)[C@@H]1CO1

{"atoms": ["C", "S", "O", "C", "C", "C", "O", "C", "C", "O", "H", "H", "H", "H", "H", "H", "H", "H", "H", "H"],
 "positions": [[2.899, -0.593, -1.016], [1.601, -0.157, -2.179], [0.666, -1.321, -2.229], [0.882, 1.166, -1.231], [-0.135, 1.109, -0.368], [-0.874, -0.094, 0.167], [-0.091, -1.254, 0.299], [-1.391, 0.229, 1.544], [-2.731, -0.09, 1.829], [-2.394, 1.242, 1.589], [3.532, 0.278, -0.857], [2.43, -0.913, -0.088], [3.472, -1.398, -1.471], [1.302, 2.123, -1.514], [-0.508, 2.059, 0.002], [-1.742, -0.268, -0.482], [0.123, -1.551, -0.606], [-0.627, 0.306, 2.313], [-3.393, -0.601, 1.215], [-2.993, -0.256, 2.976]],
 "displacements": [[0.0, 0.0, 0.0], [0.0, 0.0, 0.0], [0.0, 0.0, 0.0], [0.0, 0.0, 0.0], [0.0, 0.0, 0.0], [0.0, 0.0, 0.0], [0.0, 0.0, 0.0], [0.0, 0.0, 0.0], [0.023, 0.015, -0.104], [0.0, 0.0, 0.0], [0.0, 0.0, 0.0], [0.0, 0.0, 0.0], [0.0, 0.0, 0.0], [0.0, 0.0, 0.0], [0.0, 0.0, 0.0], [0.0, 0.0, 0.0], [0.0, 0.0, 0.0], [0.0, 0.0, 0.0], [0.0, 0.0, 0.0], [0.0, 0.0, 0.0]],
 "forces": [[-0.008, -0.02, 0.011], [-0.015, 0.026, 0.002], [0.003, -0.006, 0.007], [-0.003, -0.042, -0.006], [0.038, -0.021, -0.066], [0.235, 0.229, -0.151], [-0.044, 0.023, 0.052], [1.593, 0.161, -0.823], [-1.46, -0.661, 5.633], [0.114, 0.883, -0.76], [0.009, 0.014, 0.001], [0.006, 0.003, -0.011], [-0.005, 0.001, 0.004], [0.021, 0.036, -0.007], [0.005, 0.004, 0.0], [0.029, 0.012, 0.011], [-0.003, 0.003, -0.014], [-0.154, -0.157, 0.036], [-0.834, -0.635, -1.498], [0.472, 0.146, -2.419]],
 "work": [[0.0], [0.0], [0.0], [0.0], [0.0], [0.0], [0.0], [0.0], [0.315], [0.0], [0.0], [0.0], [0.0], [0.0], [0.0], [0.0], [0.0], [0.0], [0.0], [0.0]]}

Sum of the work: 0.315 eV. Energy above the relaxed shape: 0.333 eV

CO/C=C/C=C\C=C/N(C)C

{"atoms": ["C", "O", "C", "C", "C", "C", "C", "C", "N", "C", "C", "H", "H", "H", "H", "H", "H", "H", "H", "H", "H", "H", "H", "H", "H", "H"],
 "positions": [[-0.49, 3.71, 2.966], [0.589, 2.951, 3.749], [0.756, 1.653, 3.064], [0.347, 1.323, 1.954], [0.785, -0.116, 1.574], [0.257, -0.793, 0.537], [-0.644, -0.325, -0.396], [-1.122, -0.967, -1.512], [-0.25, -2.007, -2.169], [-0.821, -2.695, -3.321], [1.206, -1.587, -2.419], [-0.74, 4.771, 3.491], [-0.069, 4.077, 2.045], [-1.414, 3.264, 2.836], [1.561, 1.137, 3.75], [-0.332, 1.636, 1.385], [1.531, -0.58, 2.263], [0.862, -1.71, 0.395], [-1.253, 0.457, -0.083], [-1.806, -0.714, -2.043], [-1.065, -1.905, -4.252], [-1.883, -2.889, -2.936], [-0.315, -3.573, -3.466], [1.104, -1.016, -3.332], [1.641, -1.1, -1.533], [1.682, -2.703, -2.804]],
 "displacements": [[-0.024, -0.004, -0.007], [0.093, -0.009, 0.062], [-0.054, -0.104, -0.098], [0.022, 0.127, -0.087], [0.013, 0.001, -0.049], [-0.09, 0.001, 0.002], [0.048, 0.04, -0.018], [-0.149, -0.005, 0.04], [-0.017, 0.002, -0.046], [0.093, -0.055, -0.084], [0.062, 0.091, 0.05], [-0.134, 0.138, -0.04], [0.041, 0.136, 0.078], [-0.003, 0.093, -0.072], [0.019, -0.113, -0.024], [0.066, -0.082, -0.047], [0.011, 0.007, 0.011], [0.082, 0.058, 0.054], [0.074, -0.006, 0.009], [0.039, -0.075, 0.071], [-0.076, 0.071, -0.142], [0.033, 0.048, -0.001], [0.055, -0.038, 0.067], [-0.087, -0.003, 0.011], [0.004, 0.088, 0.104], [-0.002, -0.109, -0.1]],
 "forces": [[2.779, 3.783, 2.652], [-2.875, -1.019, -2.906], [4.815, 4.869, 9.937], [3.054, -8.329, -2.425], [-0.37, 1.94, 1.158], [3.866, -1.519, 1.136], [-2.595, -1.234, -2.29], [11.786, -4.427, 4.885], [0.186, 1.527, 1.586], [-4.343, 4.945, 0.875], [-1.703, -3.971, -1.15], [0.856, -2.695, -0.489], [0.23, -0.499, -0.588], [-1.429, -1.624, -0.07], [-1.868, 0.641, -1.779], [-5.053, 3.349, -4.216], [-0.724, 0.36, -0.837], [-1.128, 0.099, -0.353], [-1.006, 1.5, 0.476], [-8.484, 3.255, -5.886], [1.243, -2.269, 1.68], [1.325, -0.389, -0.92], [1.188, -1.927, -1.122], [0.834, 0.746, -0.052], [0.033, -0.431, -0.792], [-0.619, 3.318, 1.49]],
 "work": [[0.05], [0.219], [0.87], [0.39], [0.03], [0.174], [0.066], [0.769], [0.037], [0.375], [0.262], [0.234], [0.052], [0.071], [0.033], [0.205], [0.007], [0.053], [0.04], [0.496], [0.247], [-0.013], [-0.032], [0.038], [0.06], [0.255]]}

Sum of the work: 4.987 eV. Energy above the relaxed shape: 5.017 eV